Conformers, calculated (isolated molecules, atoms numbered as in the SMILES, hydrogens last, from a machine-learned potential, ±0.004 eV)

**CC(=O)N[C@H]1C[C@@H]1CO**

conformer: shape | energy above the lowest (eV)
1: C1-C2-N4-C5 -176°; C2-N4-C5-C6 -143°; C6-C7-C8-O9 -150°; C7-C8-O9-H20 29°; hydrogen bond O9-H···O3 2.09 Å | 0.000
2: C1-C2-N4-C5 -174°; C2-N4-C5-C6 -140°; C6-C7-C8-O9 -30°; C7-C8-O9-H20 -169° | 0.165
3: C1-C2-N4-C5 -175°; C2-N4-C5-C6 -145°; C6-C7-C8-O9 -38°; C7-C8-O9-H20 -85° | 0.166
4: C1-C2-N4-C5 172°; C2-N4-C5-C6 77°; C6-C7-C8-O9 -151°; C7-C8-O9-H20 -175° | 0.183
5: C1-C2-N4-C5 9°; C2-N4-C5-C6 -150°; C6-C7-C8-O9 -157°; C7-C8-O9-H20 59° | 0.194

**CC(=O)N[C@H]1C[C@@H]1OC(C)=O**

1: C1-C2-N4-C5 173°; C2-N4-C5-C6 71°; C6-C7-O8-C9 -152°; C7-O8-C9-C10 179° | 0.000
2: C1-C2-N4-C5 9°; C2-N4-C5-C6 -156°; C6-C7-O8-C9 -174°; C7-O8-C9-C10 -179° | 0.046
3: C1-C2-N4-C5 -174°; C2-N4-C5-C6 -147°; C6-C7-O8-C9 93°; C7-O8-C9-C10 179° | 0.056
4: C1-C2-N4-C5 -11°; C2-N4-C5-C6 78°; C6-C7-O8-C9 -154°; C7-O8-C9-C10 179° | 0.058
5: C1-C2-N4-C5 173°; C2-N4-C5-C6 75°; C6-C7-O8-C9 96°; C7-O8-C9-C10 -177° | 0.072

**CC(=O)N[C@H]1C[C@@H]1OC(F)(F)F**

1: C1-C2-N4-C5 172°; C2-N4-C5-C6 68°; C6-C7-O8-C9 -158°; C7-O8-C9-F10 61° | 0.000
2: C1-C2-N4-C5 -174°; C2-N4-C5-C6 -141°; C6-C7-O8-C9 85°; C7-O8-C9-F10 175° | 0.016
3: C1-C2-N4-C5 -175°; C2-N4-C5-C6 -135°; C6-C7-O8-C9 -153°; C7-O8-C9-F10 69° | 0.017
4: C1-C2-N4-C5 13°; C2-N4-C5-C6 -153°; C6-C7-O8-C9 -153°; C7-O8-C9-F10 -51° | 0.036
5: C1-C2-N4-C5 -178°; C2-N4-C5-C6 -40°; C6-C7-O8-C9 -155°; C7-O8-C9-F10 64° | 0.037

**CC(=O)N[C@H]1C[C@@H]1Oc1ccccc1**

1: C1-C2-N4-C5 -171°; C2-N4-C5-C6 -156°; C6-C7-O8-C9 -162°; C7-O8-C9-C10 -165° | 0.000
2: C1-C2-N4-C5 174°; C2-N4-C5-C6 69°; C6-C7-O8-C9 82°; C7-O8-C9-C10 180° | 0.057
3: C1-C2-N4-C5 -174°; C2-N4-C5-C6 -144°; C6-C7-O8-C9 82°; C7-O8-C9-C10 -1° | 0.067

**CC(=O)N[C@H]1C[C@H]1[N+](=O)[O-]**

1: C1-C2-N4-C5 173°; C2-N4-C5-C6 168°; C6-C7-N8-O9 24°; hydrogen bond N4-H···O9 2.22 Å | 0.000
2: C1-C2-N4-C5 -179°; C2-N4-C5-C6 54°; C6-C7-N8-O9 10° | 0.108
3: C1-C2-N4-C5 -180°; C2-N4-C5-C6 54°; C6-C7-N8-O9 11° | 0.109
4: C1-C2-N4-C5 0°; C2-N4-C5-C6 -153°; C6-C7-N8-O9 10° | 0.148
5: C1-C2-N4-C5 -12°; C2-N4-C5-C6 71°; C6-C7-N8-O9 1° | 0.224

**CC(=O)N[C@H]1C[C@@H]1c1ccc(C(F)(F)F)cc1**

1: C1-C2-N4-C5 -174°; C2-N4-C5-C6 -143°; C6-C7-C8-C9 -140°; C10-C11-C12-F13 -26° | 0.000
2: C1-C2-N4-C5 -178°; C2-N4-C5-C6 -140°; C6-C7-C8-C9 38°; C10-C11-C12-F13 -150° | 0.007
3: C1-C2-N4-C5 172°; C2-N4-C5-C6 74°; C6-C7-C8-C9 -33°; C10-C11-C12-F13 118° | 0.061
4: C1-C2-N4-C5 -11°; C2-N4-C5-C6 78°; C6-C7-C8-C9 148°; C10-C11-C12-F13 20° | 0.101
5: C1-C2-N4-C5 174°; C2-N4-C5-C6 71°; C6-C7-C8-C9 -157°; C10-C11-C12-F13 56° | 0.108